# Conformers, computed (isolated molecules, atoms numbered as in the SMILES, hydrogens last, ±0.1 kcal/mol)

## C=C[C@H]1CC[C@@H](c2ccc(Cl)cc2)CC1

conformer,shape,ΔE (kcal/mol)
1,C1-C2-C3-C4 10°; C5-C6-C7-C8 63°; C2 on C3 axial; C7 on C6 equatorial,0.00
2,C1-C2-C3-C4 119°; C5-C6-C7-C8 62°; C2 on C3 axial; C7 on C6 equatorial,0.18
3,C1-C2-C3-C4 118°; C5-C6-C7-C8 178°; C2 on C3 equatorial; C7 on C6 axial,1.03
4,C1-C2-C3-C4 0°; C5-C6-C7-C8 -3°; C2 on C3 equatorial; C7 on C6 axial,1.48
5,C1-C2-C3-C4 118°; C5-C6-C7-C8 64°; C2 on C3 equatorial; C7 on C6 axial,2.57

## C=C[C@H]1CC[C@@H](c2ccc(OC)cc2)CC1

conformer,shape,ΔE (kcal/mol)
1,C1-C2-C3-C4 8°; C5-C6-C7-C8 62°; C9-C10-O11-C12 -179°; C2 on C3 axial; C7 on C6 equatorial,0.00
2,C1-C2-C3-C4 118°; C5-C6-C7-C8 62°; C9-C10-O11-C12 180°; C2 on C3 axial; C7 on C6 equatorial,0.09
3,C1-C2-C3-C4 121°; C5-C6-C7-C8 66°; C9-C10-O11-C12 -179°,4.57
4,C1-C2-C3-C4 -3°; C5-C6-C7-C8 69°; C9-C10-O11-C12 1°,5.34
5,C1-C2-C3-C4 115°; C5-C6-C7-C8 57°; C9-C10-O11-C12 180°,5.56

## C=C[C@H]1CC[C@H](c2ccc(OC)cc2)CC1

conformer,shape,ΔE (kcal/mol)
1,C1-C2-C3-C4 120°; C5-C6-C7-C8 120°; C9-C10-O11-C12 -1°; C2 on C3 equatorial; C7 on C6 equatorial,0.00
2,C1-C2-C3-C4 118°; C5-C6-C7-C8 115°; C9-C10-O11-C12 180°; C2 on C3 equatorial; C7 on C6 equatorial,0.12
3,C1-C2-C3-C4 119°; C5-C6-C7-C8 -175°; C9-C10-O11-C12 -1°; C2 on C3 axial; C7 on C6 axial,4.38
4,C1-C2-C3-C4 -136°; C5-C6-C7-C8 -171°; C9-C10-O11-C12 0°; C2 on C3 axial; C7 on C6 axial,4.40
5,C1-C2-C3-C4 118°; C5-C6-C7-C8 -64°; C9-C10-O11-C12 0°; C2 on C3 axial; C7 on C6 axial,5.80

## C=CC[C@H]1CC[C@H](C(F)F)CC1

conformer,shape,ΔE (kcal/mol)
1,C1-C2-C3-C4 119°; C2-C3-C4-C5 173°; C6-C7-C8-F9 177°; C3 on C4 equatorial; C8 on C7 equatorial,0.00
2,C1-C2-C3-C4 115°; C2-C3-C4-C5 -62°; C6-C7-C8-F9 59°; C3 on C4 equatorial; C8 on C7 equatorial,0.55
3,C1-C2-C3-C4 -12°; C2-C3-C4-C5 168°; C6-C7-C8-F9 177°; C3 on C4 equatorial; C8 on C7 equatorial,1.20
4,C1-C2-C3-C4 0°; C2-C3-C4-C5 -64°; C6-C7-C8-F9 177°; C3 on C4 equatorial; C8 on C7 equatorial,4.04
5,C1-C2-C3-C4 120°; C2-C3-C4-C5 169°; C6-C7-C8-F9 173°,5.66

## C=CC[C@H]1CC[C@@H](CC#N)CC1

conformer,shape,ΔE (kcal/mol)
1,C1-C2-C3-C4 -122°; C2-C3-C4-C5 62°; C6-C7-C8-C9 62°; C3 on C4 axial; C8 on C7 equatorial,0.00
2,C1-C2-C3-C4 -121°; C2-C3-C4-C5 62°; C6-C7-C8-C9 -176°; C3 on C4 axial; C8 on C7 equatorial,0.27
3,C1-C2-C3-C4 121°; C2-C3-C4-C5 173°; C6-C7-C8-C9 -176°; C3 on C4 axial; C8 on C7 equatorial,0.33
4,C1-C2-C3-C4 -110°; C2-C3-C4-C5 174°; C6-C7-C8-C9 63°; C3 on C4 axial; C8 on C7 equatorial,0.89
5,C1-C2-C3-C4 -9°; C2-C3-C4-C5 166°; C6-C7-C8-C9 62°; C3 on C4 axial; C8 on C7 equatorial,1.42

## C=CC[C@H]1CC[C@H](CC#N)CC1

conformer,shape,ΔE (kcal/mol)
1,C1-C2-C3-C4 119°; C2-C3-C4-C5 174°; C6-C7-C8-C9 -62°; C3 on C4 equatorial; C8 on C7 equatorial,0.00
2,C1-C2-C3-C4 119°; C2-C3-C4-C5 173°; C6-C7-C8-C9 62°; C3 on C4 equatorial; C8 on C7 equatorial,0.01
3,C1-C2-C3-C4 -112°; C2-C3-C4-C5 175°; C6-C7-C8-C9 61°; C3 on C4 equatorial; C8 on C7 equatorial,0.55
4,C1-C2-C3-C4 113°; C2-C3-C4-C5 64°; C6-C7-C8-C9 61°; C3 on C4 equatorial; C8 on C7 equatorial,0.55
5,C1-C2-C3-C4 -114°; C2-C3-C4-C5 -62°; C6-C7-C8-C9 -62°; C3 on C4 equatorial; C8 on C7 equatorial,0.80